## Bond strengths (computed, isolated molecules, 298.15 K, from a machine-learned potential, ±0.5 kcal/mol)

### FC(F)(F)c1ccccc1-c1ccccc1

{"bond": "C-F", "radicals_formed": "fluorine atom ([F]) + F[C](F)c1ccccc1-c1ccccc1", "bond_dissociation_enthalpy_kcal_per_mol": 119.4}
{"bond": "C-C", "radicals_formed": "F[C](F)F + [c]1ccccc1-c1ccccc1", "bond_dissociation_enthalpy_kcal_per_mol": 106.9}
{"bond": "C-C", "radicals_formed": "FC(F)(F)c1[c]cccc1 + phenyl radical ([c]1ccccc1)", "bond_dissociation_enthalpy_kcal_per_mol": 115.8}
{"bond": "C-H", "radicals_formed": "FC(F)(F)c1[c]cccc1-c1ccccc1 + hydrogen atom ([H])", "bond_dissociation_enthalpy_kcal_per_mol": 113.4}
{"bond": "C-H", "radicals_formed": "FC(F)(F)c1c[c]ccc1-c1ccccc1 + hydrogen atom ([H])", "bond_dissociation_enthalpy_kcal_per_mol": 113.4}
{"bond": "C-H", "radicals_formed": "FC(F)(F)c1cc[c]cc1-c1ccccc1 + hydrogen atom ([H])", "bond_dissociation_enthalpy_kcal_per_mol": 112.9}
{"bond": "C-H", "radicals_formed": "FC(F)(F)c1ccc[c]c1-c1ccccc1 + hydrogen atom ([H])", "bond_dissociation_enthalpy_kcal_per_mol": 113.3}
{"bond": "C-H", "radicals_formed": "FC(F)(F)c1ccccc1-c1[c]cccc1 + hydrogen atom ([H])", "bond_dissociation_enthalpy_kcal_per_mol": 113.4}
{"bond": "C-H", "radicals_formed": "FC(F)(F)c1ccccc1-c1c[c]ccc1 + hydrogen atom ([H])", "bond_dissociation_enthalpy_kcal_per_mol": 112.6}
{"bond": "C-H", "radicals_formed": "FC(F)(F)c1ccccc1-c1cc[c]cc1 + hydrogen atom ([H])", "bond_dissociation_enthalpy_kcal_per_mol": 112.9}

### FC(F)(F)c1ccccc1Cl

{"bond": "C-F", "radicals_formed": "fluorine atom ([F]) + F[C](F)c1ccccc1Cl", "bond_dissociation_enthalpy_kcal_per_mol": 119.8}
{"bond": "C-C", "radicals_formed": "F[C](F)F + Clc1[c]cccc1", "bond_dissociation_enthalpy_kcal_per_mol": 108.9}
{"bond": "C-Cl", "radicals_formed": "FC(F)(F)c1[c]cccc1 + chlorine atom ([Cl])", "bond_dissociation_enthalpy_kcal_per_mol": 94.9}
{"bond": "C-H", "radicals_formed": "FC(F)(F)c1[c]cccc1Cl + hydrogen atom ([H])", "bond_dissociation_enthalpy_kcal_per_mol": 114.0}
{"bond": "C-H", "radicals_formed": "FC(F)(F)c1c[c]ccc1Cl + hydrogen atom ([H])", "bond_dissociation_enthalpy_kcal_per_mol": 114.0}
{"bond": "C-H", "radicals_formed": "FC(F)(F)c1cc[c]cc1Cl + hydrogen atom ([H])", "bond_dissociation_enthalpy_kcal_per_mol": 113.3}
{"bond": "C-H", "radicals_formed": "FC(F)(F)c1ccc[c]c1Cl + hydrogen atom ([H])", "bond_dissociation_enthalpy_kcal_per_mol": 114.8}

### Fc1ccccc1Cl

{"bond": "C-F", "radicals_formed": "fluorine atom ([F]) + Clc1[c]cccc1", "bond_dissociation_enthalpy_kcal_per_mol": 125.6}
{"bond": "C-Cl", "radicals_formed": "Fc1[c]cccc1 + chlorine atom ([Cl])", "bond_dissociation_enthalpy_kcal_per_mol": 96.7}
{"bond": "C-H", "radicals_formed": "Fc1[c]cccc1Cl + hydrogen atom ([H])", "bond_dissociation_enthalpy_kcal_per_mol": 115.2}
{"bond": "C-H", "radicals_formed": "Fc1c[c]ccc1Cl + hydrogen atom ([H])", "bond_dissociation_enthalpy_kcal_per_mol": 113.6}
{"bond": "C-H", "radicals_formed": "Fc1cc[c]cc1Cl + hydrogen atom ([H])", "bond_dissociation_enthalpy_kcal_per_mol": 113.8}
{"bond": "C-H", "radicals_formed": "Fc1ccc[c]c1Cl + hydrogen atom ([H])", "bond_dissociation_enthalpy_kcal_per_mol": 114.5}

### Fc1ccccc1S

{"bond": "C-F", "radicals_formed": "fluorine atom ([F]) + Sc1[c]cccc1", "bond_dissociation_enthalpy_kcal_per_mol": 126.5}
{"bond": "C-S", "radicals_formed": "Fc1[c]cccc1 + sulfanyl radical ([SH])", "bond_dissociation_enthalpy_kcal_per_mol": 89.9}
{"bond": "C-H", "radicals_formed": "Fc1[c]cccc1S + hydrogen atom ([H])", "bond_dissociation_enthalpy_kcal_per_mol": 115.0}
{"bond": "C-H", "radicals_formed": "Fc1c[c]ccc1S + hydrogen atom ([H])", "bond_dissociation_enthalpy_kcal_per_mol": 113.7}
{"bond": "C-H", "radicals_formed": "Fc1cc[c]cc1S + hydrogen atom ([H])", "bond_dissociation_enthalpy_kcal_per_mol": 113.6}
{"bond": "C-H", "radicals_formed": "Fc1ccc[c]c1S + hydrogen atom ([H])", "bond_dissociation_enthalpy_kcal_per_mol": 113.6}
{"bond": "S-H", "radicals_formed": "Fc1ccccc1[S] + hydrogen atom ([H])", "bond_dissociation_enthalpy_kcal_per_mol": 82.0}

### N#Cc1ccccc1-c1ccccc1

{"bond": "C-C", "radicals_formed": "[C]#N + [c]1ccccc1-c1ccccc1", "bond_dissociation_enthalpy_kcal_per_mol": 132.8}
{"bond": "C-C", "radicals_formed": "N#Cc1[c]cccc1 + phenyl radical ([c]1ccccc1)", "bond_dissociation_enthalpy_kcal_per_mol": 119.0}
{"bond": "C-H", "radicals_formed": "N#Cc1[c]cccc1-c1ccccc1 + hydrogen atom ([H])", "bond_dissociation_enthalpy_kcal_per_mol": 114.3}
{"bond": "C-H", "radicals_formed": "N#Cc1c[c]ccc1-c1ccccc1 + hydrogen atom ([H])", "bond_dissociation_enthalpy_kcal_per_mol": 113.6}
{"bond": "C-H", "radicals_formed": "N#Cc1cc[c]cc1-c1ccccc1 + hydrogen atom ([H])", "bond_dissociation_enthalpy_kcal_per_mol": 113.0}
{"bond": "C-H", "radicals_formed": "N#Cc1ccc[c]c1-c1ccccc1 + hydrogen atom ([H])", "bond_dissociation_enthalpy_kcal_per_mol": 113.4}
{"bond": "C-H", "radicals_formed": "N#Cc1ccccc1-c1[c]cccc1 + hydrogen atom ([H])", "bond_dissociation_enthalpy_kcal_per_mol": 112.8}
{"bond": "C-H", "radicals_formed": "N#Cc1ccccc1-c1c[c]ccc1 + hydrogen atom ([H])", "bond_dissociation_enthalpy_kcal_per_mol": 113.0}
{"bond": "C-H", "radicals_formed": "N#Cc1ccccc1-c1cc[c]cc1 + hydrogen atom ([H])", "bond_dissociation_enthalpy_kcal_per_mol": 113.0}

### N#Cc1ccccc1Br

{"bond": "C-C", "radicals_formed": "[C]#N + Brc1[c]cccc1", "bond_dissociation_enthalpy_kcal_per_mol": 132.7}
{"bond": "C-Br", "radicals_formed": "N#Cc1[c]cccc1 + bromine atom ([Br])", "bond_dissociation_enthalpy_kcal_per_mol": 81.7}
{"bond": "C-H", "radicals_formed": "N#Cc1[c]cccc1Br + hydrogen atom ([H])", "bond_dissociation_enthalpy_kcal_per_mol": 114.5}
{"bond": "C-H", "radicals_formed": "N#Cc1c[c]ccc1Br + hydrogen atom ([H])", "bond_dissociation_enthalpy_kcal_per_mol": 114.0}
{"bond": "C-H", "radicals_formed": "N#Cc1cc[c]cc1Br + hydrogen atom ([H])", "bond_dissociation_enthalpy_kcal_per_mol": 113.2}
{"bond": "C-H", "radicals_formed": "N#Cc1ccc[c]c1Br + hydrogen atom ([H])", "bond_dissociation_enthalpy_kcal_per_mol": 114.5}

### N#Cc1ccccc1C#N

{"bond": "C-C", "radicals_formed": "[C]#N + N#Cc1[c]cccc1", "bond_dissociation_enthalpy_kcal_per_mol": 131.5}
{"bond": "C-H", "radicals_formed": "N#Cc1[c]cccc1C#N + hydrogen atom ([H])", "bond_dissociation_enthalpy_kcal_per_mol": 115.2}
{"bond": "C-H", "radicals_formed": "N#Cc1c[c]ccc1C#N + hydrogen atom ([H])", "bond_dissociation_enthalpy_kcal_per_mol": 113.9}

### N#Cc1ccccc1C(=O)O

{"bond": "C-C", "radicals_formed": "[C]#N + O=C(O)c1[c]cccc1", "bond_dissociation_enthalpy_kcal_per_mol": 130.2}
{"bond": "C-C", "radicals_formed": "N#Cc1[c]cccc1 + O=[C]O", "bond_dissociation_enthalpy_kcal_per_mol": 104.0}
{"bond": "C-O", "radicals_formed": "N#Cc1ccccc1[C]=O + hydroxyl radical ([OH])", "bond_dissociation_enthalpy_kcal_per_mol": 108.2}
{"bond": "C-H", "radicals_formed": "N#Cc1[c]cccc1C(=O)O + hydrogen atom ([H])", "bond_dissociation_enthalpy_kcal_per_mol": 114.8}
{"bond": "C-H", "radicals_formed": "N#Cc1c[c]ccc1C(=O)O + hydrogen atom ([H])", "bond_dissociation_enthalpy_kcal_per_mol": 113.6}
{"bond": "C-H", "radicals_formed": "N#Cc1cc[c]cc1C(=O)O + hydrogen atom ([H])", "bond_dissociation_enthalpy_kcal_per_mol": 113.6}
{"bond": "C-H", "radicals_formed": "N#Cc1ccc[c]c1C(=O)O + hydrogen atom ([H])", "bond_dissociation_enthalpy_kcal_per_mol": 114.4}
{"bond": "O-H", "radicals_formed": "N#Cc1ccccc1C([O])=O + hydrogen atom ([H])", "bond_dissociation_enthalpy_kcal_per_mol": 109.7}